**Bond lengths and angles (calculated, isolated molecules, atoms numbered as in the SMILES, hydrogens last)**

**CCOc1ccc(Cl)cc1[C@H](C)[C@@H](N(C)C)[Si](C)(C)CS(C)(=O)=O**

bond: length (Å)
C1-C2: 1.507
C2-O3: 1.425
O3-C4: 1.352
C4:C5: 1.394
C5:C6: 1.394
C6:C7: 1.382
C7-Cl8: 1.734
C7:C9: 1.391
C9:C10: 1.390
C10-C11: 1.513
C11-C12: 1.531
C11-C13: 1.555
C13-N14: 1.469
N14-C15: 1.448
N14-C16: 1.445
C13-Si17: 1.920
Si17-C18: 1.873
Si17-C19: 1.866
Si17-C20: 1.915
C20-S21: 1.754
S21-C22: 1.769
S21=O23: 1.435
S21=O24: 1.441
C10:C4: 1.411

angle: value (degrees)
C1-C2-O3: 106.8
C2-O3-C4: 118.2
O3-C4-C5: 123.2
O3-C4-C10: 116.6
C5-C4-C10: 120.2
C4-C5-C6: 120.7
C5-C6-C7: 119.2
C6-C7-Cl8: 120.1
C6-C7-C9: 120.4
Cl8-C7-C9: 119.5
C7-C9-C10: 121.4
C9-C10-C11: 119.6
C9-C10-C4: 118.0
C11-C10-C4: 122.4

**CC(=O)c1cc([C@H](O)[C@H]2CNCS2)ccn1**

bond: length (Å)
C1-C2: 1.501
C2=O3: 1.214
C2-C4: 1.504
C4:C5: 1.390
C5:C6: 1.390
C6-C7: 1.506
C7-O8: 1.408
C7-C9: 1.539
C9-C10: 1.546
C10-N11: 1.454
N11-C12: 1.435
C12-S13: 1.857
C6:C14: 1.390
C14:C15: 1.391
C15:N16: 1.333
N16:C4: 1.338
S13-C9: 1.824

angle: value (degrees)
C1-C2-O3: 122.6
C1-C2-C4: 117.5
O3-C2-C4: 119.8
C2-C4-C5: 119.2
C2-C4-N16: 117.2
C5-C4-N16: 123.6
C4-C5-C6: 119.0
C5-C6-C7: 120.1
C5-C6-C14: 117.8
C7-C6-C14: 122.1
C6-C7-O8: 108.9
C6-C7-C9: 109.8
O8-C7-C9: 111.3
C7-C9-C10: 112.8

**CC(=O)c1cc([C@H](O)[C@@H]2CNCS2)ccn1**

bond: length (Å)
C1-C2: 1.501
C2=O3: 1.214
C2-C4: 1.503
C4:C5: 1.389
C5:C6: 1.391
C6-C7: 1.514
C7-O8: 1.406
C7-C9: 1.536
C9-C10: 1.544
C10-N11: 1.453
N11-C12: 1.436
C12-S13: 1.858
C6:C14: 1.389
C14:C15: 1.392
C15:N16: 1.332
N16:C4: 1.338
S13-C9: 1.825

angle: value (degrees)
C1-C2-O3: 122.6
C1-C2-C4: 117.5
O3-C2-C4: 119.8
C2-C4-C5: 119.2
C2-C4-N16: 117.2
C5-C4-N16: 123.6
C4-C5-C6: 119.2
C5-C6-C7: 120.5
C5-C6-C14: 117.5
C7-C6-C14: 122.0
C6-C7-O8: 112.8
C6-C7-C9: 111.2
O8-C7-C9: 111.1
C7-C9-C10: 111.9

**N[C@H]1O[C@H]1CO**

bond: length (Å)
N1-C2: 1.401
C2-O3: 1.467
O3-C4: 1.439
C4-C5: 1.511
C5-O6: 1.413
C4-C2: 1.454

angle: value (degrees)
N1-C2-O3: 121.6
N1-C2-C4: 123.0
O3-C2-C4: 59.0
C2-O3-C4: 60.1
O3-C4-C5: 114.4
O3-C4-C2: 60.9
C5-C4-C2: 122.9
C4-C5-O6: 112.1

**c1ccc(Oc2ncccc2[C@H]2CO2)cc1**

bond: length (Å)
C1:C2: 1.389
C2:C3: 1.392
C3:C4: 1.384
C4-O5: 1.390
O5-C6: 1.362
C6:N7: 1.313
N7:C8: 1.343
C8:C9: 1.381
C9:C10: 1.396
C10:C11: 1.382
C11-C12: 1.483
C12-C13: 1.466
C13-O14: 1.429
C4:C15: 1.387
C15:C16: 1.389
C16:C1: 1.392
C11:C6: 1.404
O14-C12: 1.426

angle: value (degrees)
C2-C1-C16: 119.9
C1-C2-C3: 120.2
C2-C3-C4: 119.1
C3-C4-O5: 117.8
C3-C4-C15: 121.5
O5-C4-C15: 120.5
C4-O5-C6: 118.3
O5-C6-N7: 119.7
O5-C6-C11: 115.4
N7-C6-C11: 124.9
C6-N7-C8: 117.2
N7-C8-C9: 123.4
C8-C9-C10: 118.3
C9-C10-C11: 119.5

**C=C(C)/C=C/C=C/C=C/CF**

bond: length (Å)
C1=C2: 1.343
C2-C3: 1.500
C2-C4: 1.456
C4=C5: 1.349
C5-C6: 1.443
C6=C7: 1.349
C7-C8: 1.446
C8=C9: 1.341
C9-C10: 1.485
C10-F11: 1.394

angle: value (degrees)
C1-C2-C3: 121.5
C1-C2-C4: 119.8
C3-C2-C4: 118.7
C2-C4-C5: 125.1
C4-C5-C6: 123.2
C5-C6-C7: 123.8
C6-C7-C8: 123.4
C7-C8-C9: 124.1
C8-C9-C10: 122.9
C9-C10-F11: 110.1